# Vibrations (computed, gas phase, harmonic)

## C[C@@H]1C[C@H](/C=N/O)N1, C5H10N2O

Vibrational wavenumbers, cm⁻¹: 73, 79, 192, 230, 239, 315, 380, 409, 444, 464, 530, 665, 793, 838, 916, 937, 952, 969, 997, 1030, 1090, 1108, 1146, 1169, 1205, 1247, 1261, 1275, 1325, 1344, 1377, 1393, 1421, 1458, 1492, 1494, 1503, 1700, 3002, 3034, 3044, 3074, 3110, 3123, 3126, 3149, 3526, 3844
Zero-point energy: 404 kJ/mol
Entropy at 298.15 K (vibrations below 60 cm^-1 counted as 60): 376.1 J/(mol K)
Rotational constants (GHz): 7.254, 0.860, 0.846

## Fc1ccc2c(O[C@@H]3CCCCCN3)ccnc2c1, C15H17FN2O

Vibrational wavenumbers, cm⁻¹: 24, 53, 60, 100, 132, 155, 186, 206, 242, 270, 279, 310, 320, 335, 370, 408, 442, 460, 482, 505, 527, 537, 552, 618, 621, 652, 661, 695, 724, 758, 771, 783, 832, 839, 843, 857, 870, 893, 896, 912, 926, 976, 977, 980, 993, 1019, 1055, 1067, 1076, 1114, 1125, 1147, 1163, 1174, 1199, 1230, 1246, 1253, 1264, 1270, 1297, 1314, 1324, 1345, 1358, 1371, 1388, 1389, 1397, 1402, 1406, 1420, 1435, 1467, 1480, 1489, 1493, 1495, 1498, 1513, 1528, 1552, 1624, 1636, 1674, 3009, 3015, 3031, 3039, 3048, 3066, 3069, 3081, 3086, 3090, 3101, 3158, 3209, 3215, 3223, 3227, 3583
Zero-point energy: 789 kJ/mol
Entropy at 298.15 K (vibrations below 60 cm^-1 counted as 60): 520.5 J/(mol K)
Rotational constants (GHz): 0.834, 0.183, 0.165

## CC(=O)Oc1cc(C(=O)O)[nH]n1, C6H6N2O4

Vibrational wavenumbers, cm⁻¹: 4, 58, 81, 99, 106, 160, 207, 312, 366, 379, 426, 536, 554, 589, 599, 611, 670, 703, 704, 776, 789, 851, 943, 1002, 1025, 1046, 1072, 1126, 1184, 1235, 1266, 1298, 1374, 1412, 1446, 1480, 1487, 1488, 1521, 1602, 1796, 1824, 3069, 3144, 3186, 3330, 3665, 3773
Zero-point energy: 337 kJ/mol
Entropy at 298.15 K (vibrations below 60 cm^-1 counted as 60): 441.5 J/(mol K)
Rotational constants (GHz): 2.585, 0.477, 0.403

## C1CS[C@@H]2CC[C@@H](Cc3nnon3)S[C@@H]2C1, C10H15N3OS2

Vibrational wavenumbers, cm⁻¹: 35, 40, 48, 84, 117, 143, 202, 235, 240, 259, 280, 289, 335, 361, 389, 397, 428, 473, 532, 580, 652, 664, 681, 706, 714, 738, 766, 778, 838, 870, 898, 906, 922, 939, 947, 971, 1021, 1032, 1043, 1050, 1064, 1087, 1097, 1106, 1146, 1167, 1180, 1183, 1210, 1237, 1246, 1280, 1286, 1304, 1308, 1319, 1336, 1345, 1354, 1365, 1374, 1384, 1394, 1398, 1464, 1476, 1483, 1486, 1489, 1493, 1507, 1606, 3017, 3039, 3041, 3045, 3048, 3052, 3055, 3057, 3062, 3069, 3083, 3094, 3104, 3111, 3114
Zero-point energy: 663 kJ/mol
Entropy at 298.15 K (vibrations below 60 cm^-1 counted as 60): 506.1 J/(mol K)
Rotational constants (GHz): 1.095, 0.218, 0.202

## C1CS[C@@H]2CC[C@@H](Cc3nnon3)S[C@H]2C1, C10H15N3OS2

Vibrational wavenumbers, cm⁻¹: 36, 38, 47, 88, 109, 149, 176, 234, 249, 287, 308, 327, 335, 347, 361, 403, 411, 451, 498, 539, 659, 671, 700, 705, 715, 760, 778, 796, 839, 857, 888, 907, 918, 942, 970, 982, 1024, 1039, 1049, 1056, 1067, 1088, 1102, 1121, 1136, 1147, 1173, 1182, 1190, 1226, 1258, 1264, 1282, 1307, 1308, 1323, 1332, 1340, 1365, 1377, 1381, 1388, 1392, 1398, 1463, 1471, 1476, 1484, 1486, 1495, 1497, 1606, 3018, 3020, 3021, 3027, 3033, 3035, 3038, 3040, 3052, 3070, 3079, 3084, 3086, 3108, 3113
Zero-point energy: 662 kJ/mol
Entropy at 298.15 K (vibrations below 60 cm^-1 counted as 60): 506.6 J/(mol K)
Rotational constants (GHz): 1.061, 0.210, 0.189

## C1CS[C@@H]2CC[C@H](Cc3nnon3)S[C@H]2C1, C10H15N3OS2

Vibrational wavenumbers, cm⁻¹: 6, 48, 75, 90, 95, 148, 208, 238, 266, 300, 303, 330, 335, 347, 362, 377, 434, 463, 501, 617, 622, 664, 687, 699, 717, 755, 796, 817, 843, 846, 877, 893, 916, 938, 943, 958, 998, 1025, 1046, 1050, 1075, 1081, 1109, 1115, 1139, 1146, 1179, 1197, 1207, 1228, 1256, 1266, 1282, 1301, 1318, 1322, 1334, 1338, 1376, 1379, 1386, 1389, 1394, 1400, 1457, 1471, 1478, 1485, 1486, 1496, 1504, 1593, 3020, 3022, 3026, 3034, 3039, 3049, 3052, 3058, 3061, 3074, 3079, 3087, 3103, 3108, 3115
Zero-point energy: 662 kJ/mol
Entropy at 298.15 K (vibrations below 60 cm^-1 counted as 60): 501.1 J/(mol K)
Rotational constants (GHz): 0.613, 0.359, 0.320